Bonds broken and formed (computed, isolated molecules, 298.15 K, bond dissociation enthalpies in kJ/mol, ±2 kJ/mol)

CP(C)(=O)CCCBr + C -> CCCBr + CP(C)(C)=O
Broken: C-C in CP(C)(=O)CCCBr 368, C-H in C 438
Formed: C-C in CCCBr 367, C-H in CP(C)(C)=O 431
ΔH = 806 - 798 = 8 kJ/mol

CP(C)CCCBr + Cl -> CP(C)CC(Cl)CBr + [H][H]
Broken: C-H in CP(C)CCCBr 396, Cl-H in Cl 431
Formed: C-Cl in CP(C)CC(Cl)CBr 333, H-H in [H][H] 435
ΔH = 827 - 768 = 59 kJ/mol